Calculated electron affinities of radicals (isolated molecules, 298.15 K, ±0.02 eV):

radical: anion | electron affinity (eV)
C1Cc2nsnc2[N]1: C1Cc2nsnc2[N-]1 | 2.048
COC(Br)C[O]: COC(Br)C[O-] | 2.532
[O]C1CCCC(O)O1: [O-]C1CCCC(O)O1 | 2.863